## Calculated geometry (isolated molecules, Å, at the energy minimum)

20
C6H10F2O2
H 1.008 2.746 -0.131
C -0.048 -1.752 -1.396
H 0.422 0.516 1.871
H -1.133 3.744 0.703
H 1.942 0.737 1.001
C 0.552 2.388 0.793
F -1.601 -3.155 -0.350
C -0.480 -3.167 -1.117
O 0.322 0.219 -0.170
C -0.942 2.676 0.792
H 0.743 -1.768 -2.146
H 1.036 2.921 1.613
H 0.273 -3.761 -0.606
H -1.403 2.328 1.717
C 0.503 -1.103 -0.152
H -0.886 -1.186 -1.794
F -0.803 -3.779 -2.287
O 1.061 -1.701 0.732
H -1.435 2.174 -0.037
C 0.870 0.923 0.965

Structure: CCCOC(=O)CC(F)F